**Electron affinities of radicals (computed, isolated molecules, 298.15 K, from a machine-learned potential, ±0.5 kcal/mol)**

radical: anion, electron affinity (kcal/mol)
C=C(C)CC(=O)NC[NH]: C=C(C)CC(=O)NC[NH-], 32.9
C=CCC(=O)NC[NH]: C=CCC(=O)NC[NH-], 34.4
C=CCC(=O)NCC[NH]: C=CCC(=O)NCC[NH-], 34.7
C=CC[CH]C(=O)NC: C=CC[CH-]C(=O)NC, 34.7
C=C[CH]C(=O)NCC: C=C[CH-]C(=O)NCC, 35.2
C#CCNC(=O)[CH]F: C#CCNC(=O)[CH-]F, 37.0
C=C[CH]C(=O)NCCC: C=C[CH-]C(=O)NCCC, 37.2
C=C[CH]C(=O)NCCN: C=C[CH-]C(=O)NCCN, 37.3
C=C[CH]C(=O)NCOC: C=C[CH-]C(=O)NCOC, 38.0
[CH2]C(=O)NCC(=C)C: C=C(C)CNC([CH2-])=O, 38.3
C=C[CH]C(=O)NCN: C=C[CH-]C(=O)NCN, 39.1
C=C(C)[CH]C(=O)NCN: C=C(C)[CH-]C(=O)NCN, 42.3
C#CCNC(=O)[CH]Cl: C#CCNC(=O)[CH-]Cl, 43.3
C=CCNC(=O)[CH]Br: C=CCNC(=O)[CH-]Br, 43.7
C#CCNC(=O)[CH]SC: C#CCNC(=O)[CH-]SC, 43.9
C=CCCC(=O)[N]C: C=CCCC(=O)[N-]C, 62.6
C=C(C)C[N]C(C)=O: C=C(C)C[N-]C(C)=O, 63.8
C=CCC(=O)[N]CCC: C=CCC(=O)[N-]CCC, 64.4
C=CCC(=O)[N]CC: C=CCC(=O)[N-]CC, 64.6
C=C(C)CC(=O)[N]CN: C=C(C)CC(=O)[N-]CN, 67.5
C=CCC(=O)[N]CN: C=CCC(=O)[N-]CN, 67.9
C=CCC(=O)[N]CCN: C=CCC(=O)[N-]CCN, 68.0
C=CCC(=O)[N]COC: C=CCC(=O)[N-]COC, 69.0
C#CC[N]C(=O)CSC: C#CC[N-]C(=O)CSC, 72.2
C=CC[N]C(=O)CBr: C=CC[N-]C(=O)CBr, 72.3
C#CC[N]C(=O)CF: C#CC[N-]C(=O)CF, 75.1
C#CC[N]C(=O)CCl: C#CC[N-]C(=O)CCl, 75.7
[C]#CCNC(=O)CF: [C-]#CCNC(=O)CF, 78.8
[C]#CCNC(=O)CSC: [C-]#CCNC(=O)CSC, 78.8
[C]#CCNC(=O)CCl: [C-]#CCNC(=O)CCl, 79.3